# Vibrations of O/N=C/[C@@H]1CC[C@@H]2OCSC[C@H]12, C8H13NO2S, calculated (gas phase, harmonic)

Vibrational wavenumbers, cm⁻¹: 38, 53, 128, 161, 184, 212, 274, 286, 345, 361, 374, 396, 436, 459, 563, 590, 635, 721, 729, 771, 820, 849, 899, 909, 939, 964, 968, 976, 1005, 1028, 1046, 1101, 1118, 1133, 1162, 1173, 1210, 1224, 1256, 1270, 1276, 1298, 1308, 1320, 1335, 1348, 1358, 1363, 1368, 1395, 1451, 1471, 1484, 1503, 1507, 1700, 3017, 3029, 3044, 3054, 3060, 3067, 3077, 3112, 3113, 3124, 3125, 3128, 3846
Zero-point energy: 5.706 eV
Entropy at 298.15 K (vibrations below 60 cm^-1 counted as 60): 439.1 J/(mol K)
Rotational constants (GHz): 1.352, 0.529, 0.409